**Reaction enthalpies from bond strengths (computed, isolated molecules, 298.15 K, bond dissociation enthalpies in kJ/mol, from a machine-learned potential, ±2 kJ/mol)**

CC(=O)CC(O)CC#N + hydrogen sulfide (S) → N#CCS + CC(=O)CCO; broken C-C in CC(=O)CC(O)CC#N 337.7, S-H in hydrogen sulfide (S) 380.5; formed C-S in N#CCS 269.4, C-H in CC(=O)CCO 396.0; ΔH 718.2 - 665.4 = 52.8 kJ/mol